# Geometry, calculated (gas phase, Å, at the energy minimum)

41
C12H19FN8S
C 0.59 -1.53 -0.48
C 0.72 -1.56 2.52
H 0.83 -1.17 3.53
H -0.34 0.25 -3.02
H -1.33 -1.93 -2.66
H 0.72 -2.65 2.56
N 1.79 -1.02 1.67
H 0.77 -2.09 -1.40
H -1.31 2.09 1.56
S -4.21 -0.77 -0.70
H -1.54 0.07 0.39
H -0.03 3.51 -0.06
H 1.08 0.46 -1.13
H 0.11 1.14 1.90
H -0.77 2.20 -1.66
C -1.85 -1.04 -2.32
N 3.70 2.50 -0.78
C 1.82 2.56 0.24
H 0.55 3.57 1.59
C 0.19 -0.11 -0.88
H 2.06 -2.74 0.47
N -3.49 -2.83 0.39
C 0.46 2.92 0.72
N 2.53 1.52 0.68
H 2.67 -1.21 2.14
C 1.85 -1.67 0.35
N -4.45 -1.99 0.42
N 2.53 3.20 -0.67
C -1.31 1.31 -1.33
C -0.79 0.75 -0.01
N 3.70 1.48 0.02
C -2.75 -1.49 -1.20
H -2.49 -0.70 -3.14
H 2.70 -1.23 -0.18
H -0.25 -1.23 2.14
H -0.25 -2.04 0.00
C -0.81 0.06 -2.06
N -2.52 -2.59 -0.52
C -0.39 1.71 1.11
H 2.22 0.70 1.24
F -2.67 1.60 -1.42

Structure: CNCC[C@@H]1[C@@H](CCc2nnn[nH]2)[C@H](F)[C@@H]1Cc1nnns1

41
C12H19FN8S
N 5.00 1.80 1.01
H -0.06 -1.54 2.80
C 0.44 1.35 -1.84
C 1.52 -0.52 1.52
H 2.96 -1.99 0.92
N 5.97 1.06 0.61
C -1.30 0.89 -3.45
H -1.00 -1.46 0.05
N -0.81 0.63 -2.10
N -4.19 -0.62 -1.72
H -0.60 -0.37 -2.04
C -0.47 -0.77 0.70
H 1.45 0.35 2.18
N -4.67 -1.35 0.28
H 0.34 1.88 0.25
H -2.70 -1.26 2.18
H 1.27 -0.89 -0.60
S 5.53 -0.56 0.65
N 3.86 1.15 1.37
C 2.91 -1.12 1.58
C -3.58 -0.63 0.37
H 1.95 1.59 -0.35
H -3.38 0.35 2.22
C 0.35 -1.48 1.79
H -1.59 1.94 -3.53
N -5.03 -1.32 -1.03
H -0.55 0.68 -4.23
C 3.98 -0.15 1.23
N -3.27 -0.17 -0.85
H 0.27 2.40 -2.08
H -2.44 0.34 -1.18
H 3.10 -1.49 2.59
C -2.80 -0.34 1.61
H 1.23 1.00 -2.52
H -1.56 1.10 0.61
H -1.00 0.69 2.21
H -2.18 0.28 -3.65
F 0.68 -2.77 1.39
C -1.43 0.26 1.30
C 0.92 1.23 -0.40
C 0.87 -0.19 0.14

Structure: CNCC[C@@H]1[C@H](CCc2nnn[nH]2)[C@@H](F)[C@H]1Cc1nnns1

54
C17H34N2O
H -0.54 4.14 0.43
H -1.75 6.43 -2.14
H 1.59 -4.50 0.90
C 2.79 -2.89 -1.73
H 1.25 -0.02 1.93
H -2.58 -0.21 -0.69
H 3.72 -3.22 -2.20
C 0.41 1.39 0.57
H 2.56 -0.09 -0.13
H 1.17 -0.73 -1.02
C -1.43 6.08 -1.16
N 3.52 -3.76 0.41
C 2.20 -5.21 -1.03
C -1.64 4.27 0.42
C -0.53 -0.92 1.18
H 1.36 1.86 0.31
C 0.71 -0.06 0.98
C 3.11 -2.56 -0.28
H -1.99 2.62 1.72
H 2.47 -1.99 -2.25
H 0.05 1.94 1.44
H -1.88 4.98 1.20
H -2.47 2.19 -1.25
C 1.65 -0.70 -0.03
H -1.16 0.66 2.50
H 1.56 -4.24 -2.87
H -3.39 3.11 0.79
C -2.06 1.83 -0.30
C -2.89 0.58 0.01
C -1.57 -0.27 2.10
O 1.99 -2.00 0.40
H -0.50 0.76 -1.30
H -1.92 4.17 -1.59
H -1.72 6.83 -0.42
H 3.77 -3.52 1.36
H 0.80 -3.62 -1.41
C -2.31 2.94 0.73
H -3.50 -0.90 1.40
H -3.48 0.71 2.07
H -3.93 0.81 -0.26
H -1.75 -0.90 2.97
C -2.92 0.02 1.43
H -0.97 -1.13 0.20
H -0.22 2.47 -1.16
H -0.21 -1.88 1.57
C 1.74 -3.99 -1.82
H 3.94 -1.84 -0.22
H 3.09 -5.63 -1.49
C -0.57 1.60 -0.60
C 2.51 -4.81 0.40
H 2.92 -5.66 0.95
H -0.34 6.01 -1.14
H 1.43 -5.98 -1.04
N -2.10 4.83 -0.84

Structure: CNCC[C@@H]1CCCC[C@@H](CO[C@@H]2CCCCN2)CC1

54
C17H34N2O
H -0.62 -1.56 0.58
C 1.57 0.59 -1.99
H 2.44 1.19 -1.71
H 2.48 -0.01 6.37
H -0.19 -0.51 -3.94
H 2.94 -2.24 5.39
H 2.46 -1.03 -0.93
C -0.47 -0.48 0.74
O 0.14 -1.00 3.00
H 0.60 -2.84 4.67
C -0.96 0.94 -2.52
C -0.71 -0.20 2.21
C 1.68 0.87 4.60
C 2.62 -0.10 5.29
C 1.00 -0.18 0.40
N 0.30 0.49 4.89
C 0.37 1.53 -2.05
H -0.34 1.12 -4.57
H 3.66 0.16 5.06
H 1.84 1.89 4.97
H -0.89 1.19 -6.69
H -1.76 -0.41 2.47
C 1.47 -0.57 -1.00
C 2.32 -1.53 4.85
C -0.04 -0.82 4.40
H -2.81 -0.96 -6.23
H -2.87 0.84 -4.48
H 1.60 -0.71 1.14
H -2.60 -0.84 -4.02
H -0.53 0.87 2.40
C -0.84 0.38 -3.94
C 0.85 -1.86 5.07
H 0.82 -1.36 -1.40
H 1.79 0.20 -2.99
H -2.64 1.44 -6.79
H 1.19 0.89 0.57
C -1.53 0.26 -0.07
N -2.00 -0.42 -5.95
H 0.62 -1.85 6.14
H -1.65 1.79 -2.57
H -2.50 0.01 0.37
C -1.84 0.69 -6.87
H 1.89 0.87 3.52
H -1.10 -0.99 4.64
C -1.60 -0.08 -1.57
H -1.42 1.34 0.06
H -1.16 -1.07 -1.74
H 0.24 2.00 -1.08
H -0.35 1.19 4.55
H -1.82 0.32 -7.90
C -2.17 -0.01 -4.57
H -2.65 -0.17 -1.86
H 2.56 -1.64 3.79
H 0.63 2.35 -2.73

Structure: CNCC[C@@H]1CCCC[C@@H](CO[C@H]2CCCCN2)CC1

54
C17H34N2O
H -1.44 -2.05 1.89
H -2.73 0.11 3.94
H 2.38 -1.32 -0.35
C -3.48 4.05 4.48
H -1.66 2.34 3.65
H 0.52 -1.61 1.73
H -3.08 -1.72 2.34
H 2.62 -2.36 -3.10
H -0.17 -2.34 -0.34
H 2.37 0.38 -5.68
C -2.66 2.14 3.25
C 2.46 -0.13 -4.72
C -0.45 0.22 2.37
C 0.58 -0.54 1.53
H 4.26 -2.82 -3.55
H -2.06 0.64 1.04
C 1.93 -0.34 -0.53
C 0.51 -0.32 0.01
C -2.28 -1.40 1.66
H -2.74 2.68 2.30
H 1.46 -0.45 -4.41
H -2.20 -1.47 -1.82
O 1.93 -0.03 -1.91
C -0.34 -1.35 -0.76
C -2.85 0.66 3.00
H 4.32 -1.03 -5.26
C 4.12 -0.94 -2.50
H 3.66 1.06 -1.82
H -2.82 -2.73 0.07
H 0.11 0.68 -0.20
H -2.48 4.25 4.90
C 3.36 -1.34 -4.84
H -3.74 -1.25 0.09
C -1.84 -1.07 -0.87
H -4.23 4.37 5.20
C -2.74 -1.65 0.23
H 5.11 -0.60 -2.83
H -1.99 0.01 -0.94
C 3.58 -1.98 -3.48
N 3.05 0.82 -3.77
H -0.19 1.28 2.35
N -3.70 2.66 4.13
C 3.21 0.28 -2.45
H -3.71 2.10 4.98
H -3.59 4.66 3.59
H -0.34 -0.11 3.41
H 1.57 -0.23 1.88
H 0.06 -1.38 -1.78
H 2.54 0.40 0.01
H 2.48 1.65 -3.71
H -3.89 0.50 2.68
H 4.24 -1.36 -1.50
C -1.91 0.06 1.95
H 2.91 -2.06 -5.54

Structure: CNCC[C@@H]1CCCC[C@H](CO[C@H]2CCCCN2)CC1

34
C9H20N2O3
C -1.63 -3.64 0.71
H 3.63 4.33 -0.65
H -1.16 0.61 -2.52
H 1.89 2.22 -1.66
N 2.08 2.99 -1.05
N -0.93 -1.61 1.69
H 1.92 3.43 0.98
H -1.13 -3.42 2.80
C -0.20 -1.78 0.46
H -2.44 -3.31 0.06
H 0.52 -3.79 0.62
H 2.52 1.80 0.66
C 0.41 2.03 0.42
H 0.82 -1.39 0.56
H 0.18 1.77 1.46
H -1.87 1.89 -1.53
C -1.65 -2.86 2.02
C 3.46 3.43 -1.23
H -2.66 -2.65 2.36
O -0.82 -1.08 -0.63
H 3.64 3.66 -2.27
C -0.28 -3.25 0.11
H -1.74 -4.71 0.87
H 4.20 2.68 -0.91
C -1.74 0.81 -1.62
H -0.36 -1.28 2.44
H -1.46 0.49 0.51
O -3.03 0.24 -1.67
C -0.95 0.29 -0.43
H -0.30 2.79 0.08
H -2.89 -0.71 -1.61
C 1.82 2.57 0.31
O 0.34 0.88 -0.40
H -0.20 -3.42 -0.96

Structure: CNCCO[C@@H](CO)O[C@@H]1CCCN1